A distorted molecule, calculated positions (Å), relaxed positions (Å), forces (eV/Å, ±0.009) and work on the way back, half of force times distance (eV). Atoms in the order of the SMILES, hydrogens last

C=CC[C@@H](C=C)O/C=C/c1cccs1

C1: at (-1.037, -0.127, 4.721); relaxed (-1.055, -0.135, 4.715); force (0.658, -0.726, -1.641); work (0.002)
C2: at (-0.238, -0.539, 3.685); relaxed (-0.267, -0.531, 3.718); force (-1.861, 1.051, 2.767); work (0.077)
C3: at (-0.743, -1.357, 2.588); relaxed (-0.737, -1.353, 2.558); force (0.385, 0.347, -1.945); work (0.031)
C4: at (-0.604, -0.633, 1.190); relaxed (-0.566, -0.655, 1.210); force (0.361, -1.031, 0.808); work (0.026)
C5: at (-1.351, 0.655, 1.161); relaxed (-1.332, 0.631, 1.139); force (-1.093, -1.125, -1.724); work (0.022)
C6: at (-2.460, 0.791, 0.403); relaxed (-2.450, 0.780, 0.432); force (1.315, 0.437, 1.620); work (0.028)
O7: at (0.806, -0.436, 1.039); relaxed (0.839, -0.430, 1.067); force (-0.184, -0.110, 1.139); work (0.013)
C8: at (1.307, -0.160, -0.158); relaxed (1.316, -0.159, -0.170); force (0.169, -0.065, -0.372); work (0.003)
C9: at (0.641, -0.067, -1.303); relaxed (0.628, -0.046, -1.315); force (-1.402, 0.419, -0.791); work (0.018)
C10: at (1.247, 0.252, -2.576); relaxed (1.248, 0.225, -2.601); force (-0.315, 0.101, -1.816); work (0.021)
C11: at (0.585, 0.437, -3.809); relaxed (0.593, 0.409, -3.792); force (0.932, -0.316, 1.487); work (0.021)
C12: at (1.501, 0.667, -4.893); relaxed (1.468, 0.663, -4.884); force (-3.402, -0.076, -0.136); work (0.056)
C13: at (2.746, 0.658, -4.483); relaxed (2.778, 0.669, -4.507); force (3.558, 0.441, -1.473); work (0.077)
S14: at (2.949, 0.380, -2.859); relaxed (2.955, 0.362, -2.828); force (0.108, -0.282, 1.719); work (0.030)
H15: at (-0.705, 0.461, 5.557); relaxed (-0.673, 0.455, 5.535); force (0.300, 0.097, 0.036); work (0.004)
H16: at (-2.084, -0.400, 4.711); relaxed (-2.106, -0.395, 4.736); force (-0.057, 0.001, 0.050); work (0.001)
H17: at (0.782, -0.269, 3.725); relaxed (0.781, -0.254, 3.719); force (0.989, 0.150, -0.232); work (0.001)
H18: at (-1.796, -1.569, 2.685); relaxed (-1.792, -1.601, 2.680); force (-0.280, -0.292, 0.288); work (0.003)
H19: at (-0.145, -2.266, 2.518); relaxed (-0.173, -2.288, 2.513); force (-0.230, -0.169, -0.085); work (0.005)
H20: at (-0.939, -1.345, 0.414); relaxed (-0.901, -1.331, 0.417); force (-0.042, 0.392, 0.194); work (0.002)
H21: at (-0.943, 1.428, 1.740); relaxed (-0.950, 1.442, 1.747); force (0.311, 1.017, 0.696); work (0.008)
H22: at (-2.832, -0.034, -0.140); relaxed (-2.840, -0.027, -0.177); force (-0.375, -0.641, -0.654); work (0.011)
H23: at (-3.020, 1.697, 0.453); relaxed (-3.008, 1.704, 0.445); force (-0.352, 0.397, -0.208); work (0.000)
H24: at (2.375, -0.052, -0.122); relaxed (2.390, -0.042, -0.137); force (0.308, 0.054, 0.065); work (0.002)
H25: at (-0.466, -0.113, -1.339); relaxed (-0.449, -0.128, -1.329); force (0.906, -0.073, 0.135); work (0.009)
H26: at (-0.488, 0.356, -3.846); relaxed (-0.483, 0.363, -3.874); force (-0.105, 0.095, -0.297); work (0.004)
H27: at (1.164, 0.832, -5.901); relaxed (1.140, 0.835, -5.897); force (0.115, 0.023, -0.156); work (-0.002)
H28: at (3.644, 0.815, -5.110); relaxed (3.649, 0.836, -5.118); force (-0.716, -0.119, 0.527); work (-0.005)

Sum of the work: 0.470 eV. Energy above the relaxed shape: 0.468 eV